Reaction enthalpies from bond strengths (computed, gas phase, 298.15 K, bond dissociation enthalpies in kcal/mol, ±0.5 kcal/mol)

O=C(C=CCS)CS + Cl → O=C(Cl)CS + C=CCS; broken C-C in O=C(C=CCS)CS 96.8, Cl-H in Cl 103.0; formed C-Cl in O=C(Cl)CS 82.9, C-H in C=CCS 111.4; ΔH 199.8 - 194.3 = 5.5 kcal/mol

CC(=O)OCOC=O + F → CF + O=COCOC=O; broken C-C in CC(=O)OCOC=O 95.1, F-H in F 136.3; formed C-F in CF 110.3, C-H in O=COCOC=O 99.2; ΔH 231.4 - 209.5 = 21.9 kcal/mol